# Conformers, computed (gas phase, atoms numbered as in the SMILES, hydrogens last, machine-learned potential, ±0.1 kcal/mol)

## CON1CCO[C@@H](N)C1

conformer: shape, ΔE (kcal/mol)
1: C1-O2-N3-C4 122°; O6-C7-N8-H18 58°; O2 on N3 equatorial; N8 on C7 equatorial, 0.00
2: C1-O2-N3-C4 -129°; O6-C7-N8-H18 -61°; O2 on N3 axial; N8 on C7 equatorial, 1.23
3: C1-O2-N3-C4 123°; O6-C7-N8-H18 -60°; O2 on N3 equatorial; N8 on C7 equatorial, 4.06

## CN(C)C/C=N/CC1CC1

1: C1-N2-C4-C5 167°; N2-C4-C5-N6 122°; C5-N6-C7-C8 112°; N6-C7-C8-C9 -152°, 0.00
2: C1-N2-C4-C5 -169°; N2-C4-C5-N6 -131°; C5-N6-C7-C8 115°; N6-C7-C8-C9 -86°, 0.29
3: C1-N2-C4-C5 -68°; N2-C4-C5-N6 133°; C5-N6-C7-C8 128°; N6-C7-C8-C9 38°, 0.53
4: C1-N2-C4-C5 168°; N2-C4-C5-N6 126°; C5-N6-C7-C8 117°; N6-C7-C8-C9 81°, 0.61
5: C1-N2-C4-C5 70°; N2-C4-C5-N6 -126°; C5-N6-C7-C8 119°; N6-C7-C8-C9 81°, 0.70

## OB(O)CC(=S)Cc1ccccc1

1: H14-O1-B2-O3 0°; O1-B2-O3-H15 -180°; O1-B2-C4-C5 136°; B2-C4-C5-S6 73°; C4-C5-C7-C8 59°, 0.00
2: H14-O1-B2-O3 1°; O1-B2-O3-H15 180°; O1-B2-C4-C5 137°; B2-C4-C5-S6 74°; C4-C5-C7-C8 61°, 0.00
3: H14-O1-B2-O3 177°; O1-B2-O3-H15 -172°; O1-B2-C4-C5 57°; B2-C4-C5-S6 -76°; C4-C5-C7-C8 -52°, 1.90
4: H14-O1-B2-O3 0°; O1-B2-O3-H15 -2°; O1-B2-C4-C5 155°; B2-C4-C5-S6 -99°; C4-C5-C7-C8 68°, 5.84
5: H14-O1-B2-O3 1°; O1-B2-O3-H15 -3°; O1-B2-C4-C5 86°; B2-C4-C5-S6 101°; C4-C5-C7-C8 123°, 8.60

## OB(O)c1cc(O)[nH]n1

1: H10-O1-B2-O3 -180°; O1-B2-O3-H11 0°; O1-B2-C4-C5 180°; C5-C6-O7-H13 -1°, 0.00
2: H10-O1-B2-O3 -177°; O1-B2-O3-H11 2°; O1-B2-C4-C5 11°; C5-C6-O7-H13 0°, 5.47
3: H10-O1-B2-O3 0°; O1-B2-O3-H11 1°; O1-B2-C4-C5 1°; C5-C6-O7-H13 0°, 7.08